Calculated conformers (isolated molecules, atoms numbered as in the SMILES, hydrogens last, ±0.1 kcal/mol)

CC(=O)CC[C@H]([SiH3])CO

conformer	shape	relative energy (kcal/mol)
1	C1-C2-C4-C5 174°; C2-C4-C5-C6 -86°; C4-C5-C6-Si7 -177°; C5-C6-C8-O9 67°; C6-C8-O9-H23 -77°; hydrogen bond O9-H···O3 1.99 Å	0.00
2	C1-C2-C4-C5 -169°; C2-C4-C5-C6 82°; C4-C5-C6-Si7 62°; C5-C6-C8-O9 -58°; C6-C8-O9-H23 78°; hydrogen bond O9-H···O3 1.95 Å	0.31
3	C1-C2-C4-C5 165°; C2-C4-C5-C6 -64°; C4-C5-C6-Si7 -54°; C5-C6-C8-O9 72°; C6-C8-O9-H23 178°	2.03
4	C1-C2-C4-C5 -157°; C2-C4-C5-C6 60°; C4-C5-C6-Si7 -176°; C5-C6-C8-O9 -73°; C6-C8-O9-H23 -170°	2.47
5	C1-C2-C4-C5 -53°; C2-C4-C5-C6 -60°; C4-C5-C6-Si7 -80°; C5-C6-C8-O9 -64°; C6-C8-O9-H23 178°	3.19

CC(=O)N[C@H](CO)CBr

conformer	shape	relative energy (kcal/mol)
1	C1-C2-N4-C5 -176°; C2-N4-C5-C6 -164°; N4-C5-C6-O7 -42°; C5-C6-O7-H17 -67°; N4-C5-C8-Br9 64°	0.00
2	C1-C2-N4-C5 -176°; C2-N4-C5-C6 -158°; N4-C5-C6-O7 -55°; C5-C6-O7-H17 -175°; N4-C5-C8-Br9 -173°	0.51
3	C1-C2-N4-C5 -169°; C2-N4-C5-C6 -79°; N4-C5-C6-O7 -61°; C5-C6-O7-H17 68°; N4-C5-C8-Br9 -59°	1.71
4	C1-C2-N4-C5 168°; C2-N4-C5-C6 -163°; N4-C5-C6-O7 52°; C5-C6-O7-H17 73°; N4-C5-C8-Br9 -173°	2.06
5	C1-C2-N4-C5 -170°; C2-N4-C5-C6 -79°; N4-C5-C6-O7 173°; C5-C6-O7-H17 -82°; N4-C5-C8-Br9 -62°	2.10

19
CC(=O)N[C@H](CO)CBr conformer 1, 0.00 kcal/mol
C 0.214 2.730 -0.961
C -0.397 1.352 -0.965
O -1.098 0.950 -1.880
N -0.113 0.577 0.113
C -0.555 -0.792 0.194
C -0.441 -1.255 1.645
O 0.756 -0.834 2.274
C 0.129 -1.696 -0.820
Br 2.055 -1.870 -0.539
H 0.662 2.992 -0.006
H 0.978 2.767 -1.736
H -0.556 3.453 -1.216
H 0.537 0.887 0.815
H -1.612 -0.823 -0.090
H -0.554 -2.342 1.688
H -1.246 -0.806 2.223
H 1.489 -1.288 1.848
H 0.017 -1.295 -1.821
H -0.264 -2.707 -0.768

19
CC(=O)N[C@H](CO)CBr conformer 2, 0.51 kcal/mol
C -0.509 1.463 -2.520
C 0.397 0.782 -1.526
O 1.612 0.865 -1.587
N -0.228 0.069 -0.551
C 0.519 -0.560 0.520
C -0.320 -1.683 1.089
O -1.571 -1.117 1.469
C 0.886 0.499 1.549
Br 2.069 -0.219 2.916
H -0.119 1.288 -3.519
H -0.482 2.535 -2.334
H -1.538 1.118 -2.462
H -1.228 0.111 -0.454
H 1.434 -0.969 0.095
H 0.191 -2.120 1.947
H -0.460 -2.448 0.323
H -2.095 -1.789 1.906
H 1.433 1.305 1.073
H 0.007 0.872 2.065

19
CC(=O)N[C@H](CO)CBr conformer 3, 1.71 kcal/mol
C -1.368 0.198 -2.515
C -1.167 -0.252 -1.090
O -2.020 -0.861 -0.471
N 0.034 0.080 -0.527
C 0.428 -0.511 0.742
C -0.270 0.207 1.898
O 0.071 1.580 1.952
C 1.925 -0.402 0.925
Br 2.912 -1.284 -0.504
H -0.596 0.884 -2.857
H -1.373 -0.682 -3.155
H -2.341 0.675 -2.595
H 0.772 0.352 -1.155
H 0.119 -1.559 0.757
H 0.052 -0.229 2.842
H -1.345 0.063 1.796
H -0.316 1.999 1.180
H 2.232 -0.890 1.844
H 2.253 0.632 0.932

19
CC(=O)N[C@H](CO)CBr conformer 4, 2.06 kcal/mol
C -0.761 0.198 -2.818
C -0.352 0.730 -1.467
O -0.109 1.908 -1.273
N -0.268 -0.199 -0.470
C 0.350 0.139 0.799
C 0.689 -1.158 1.517
O 1.444 -2.039 0.699
C -0.616 0.991 1.606
Br 0.226 1.664 3.225
H -1.409 0.926 -3.296
H 0.132 0.088 -3.431
H -1.265 -0.763 -2.754
H -0.225 -1.168 -0.739
H 1.257 0.723 0.617
H -0.233 -1.691 1.751
H 1.201 -0.938 2.453
H 2.336 -1.694 0.625
H -0.914 1.864 1.038
H -1.483 0.418 1.920

CC(=O)N[C@H](CO)CC#N

conformer	shape	relative energy (kcal/mol)
1	C1-C2-N4-C5 -178°; C2-N4-C5-C6 -163°; N4-C5-C6-O7 -43°; C5-C6-O7-H18 -72°; N4-C5-C8-C9 69°	0.00
2	C1-C2-N4-C5 -176°; C2-N4-C5-C6 -161°; N4-C5-C6-O7 -56°; C5-C6-O7-H18 -176°; N4-C5-C8-C9 -178°	0.82

CC(=O)N[C@H](CO)CC1CCC1

conformer	shape	relative energy (kcal/mol)
1	C1-C2-N4-C5 -172°; C2-N4-C5-C6 -79°; N4-C5-C6-O7 73°; C5-C6-O7-H20 -22°; N4-C5-C8-C9 -60°; hydrogen bond O7-H···O3 1.85 Å	0.00
2	C1-C2-N4-C5 -174°; C2-N4-C5-C6 -67°; N4-C5-C6-O7 86°; C5-C6-O7-H20 -45°; N4-C5-C8-C9 -164°; hydrogen bond O7-H···O3 1.85 Å	0.16
3	C1-C2-N4-C5 -175°; C2-N4-C5-C6 -63°; N4-C5-C6-O7 89°; C5-C6-O7-H20 -49°; N4-C5-C8-C9 -160°; hydrogen bond O7-H···O3 1.85 Å	1.06
4	C1-C2-N4-C5 174°; C2-N4-C5-C6 -79°; N4-C5-C6-O7 -67°; C5-C6-O7-H20 167°; N4-C5-C8-C9 -178°	1.18
5	C1-C2-N4-C5 -175°; C2-N4-C5-C6 -81°; N4-C5-C6-O7 -61°; C5-C6-O7-H20 67°; N4-C5-C8-C9 -60°	1.35

CC(=O)N[C@H](CO)C[C@H]1CO1

conformer	shape	relative energy (kcal/mol)
1	C1-C2-N4-C5 -178°; C2-N4-C5-C6 -158°; N4-C5-C6-O7 -66°; C5-C6-O7-H19 -81°; N4-C5-C8-C9 172°; hydrogen bond O7-H···O11 2.13 Å	0.00
2	C1-C2-N4-C5 -177°; C2-N4-C5-C6 -67°; N4-C5-C6-O7 87°; C5-C6-O7-H19 -44°; N4-C5-C8-C9 63°; hydrogen bond N4-H···O11 2.11 Å; hydrogen bond O7-H···O3 1.85 Å	0.47
3	C1-C2-N4-C5 177°; C2-N4-C5-C6 55°; N4-C5-C6-O7 -86°; C5-C6-O7-H19 55°; N4-C5-C8-C9 -57°; hydrogen bond O7-H···O3 1.83 Å	1.49
4	C1-C2-N4-C5 179°; C2-N4-C5-C6 -79°; N4-C5-C6-O7 179°; C5-C6-O7-H19 -80°; N4-C5-C8-C9 63°; hydrogen bond N4-H···O11 2.11 Å	1.80
5	C1-C2-N4-C5 165°; C2-N4-C5-C6 47°; N4-C5-C6-O7 -85°; C5-C6-O7-H19 66°; N4-C5-C8-C9 43°; hydrogen bond O7-H···O3 1.80 Å	2.26